Isomers of C13H19BrClN3O2S4, computed (isolated molecules, 298.15 K, from a machine-learned potential, ±1.4 kJ/mol)

| isomer | relative enthalpy (kJ/mol) |
| --- | --- |
| CSCN[C@@H]1NCSC[C@]2(Sc3c(Cl)nsc3Br)C[C@@H](CO)O[C@H]12 | 2.8 |
| CSCN[C@@H]1NCSC[C@@]2(Sc3c(Cl)nsc3Br)C[C@@H](CO)O[C@@H]12 | 0.0 |
| CSCN[C@@H]1NCSC[C@]2(Sc3c(Cl)nsc3Br)C[C@@H](CO)O[C@@H]12 | 25.7 |
| CSCN[C@@H]1NCSC[C@@]2(Sc3c(Cl)nsc3Br)C[C@H](CO)O[C@H]12 | 28.4 |